# Computed conformers (gas phase, atoms numbered as in the SMILES, hydrogens last, from a machine-learned potential, ±0.1 kcal/mol)

## C=C[C@H](F)S/C=C/[S@](C)=O

conformer	shape	energy above the lowest (kcal/mol)
1	C1-C2-C3-F4 7°; C2-C3-S5-C6 53°; C3-S5-C6-C7 171°; C6-C7-S8-C9 116°	0.00
2	C1-C2-C3-F4 6°; C2-C3-S5-C6 -164°; C3-S5-C6-C7 -165°; C6-C7-S8-C9 117°	0.28
3	C1-C2-C3-F4 -123°; C2-C3-S5-C6 57°; C3-S5-C6-C7 -158°; C6-C7-S8-C9 115°	1.27
4	C1-C2-C3-F4 8°; C2-C3-S5-C6 -167°; C3-S5-C6-C7 172°; C6-C7-S8-C9 -123°	1.93
5	C1-C2-C3-F4 -131°; C2-C3-S5-C6 -68°; C3-S5-C6-C7 -172°; C6-C7-S8-C9 115°	2.00

## C=C[C@H](F)S/C=C/[S@@](C)=O

conformer	shape	energy above the lowest (kcal/mol)
1	C1-C2-C3-F4 7°; C2-C3-S5-C6 53°; C3-S5-C6-C7 164°; C6-C7-S8-C9 -118°	0.00
2	C1-C2-C3-F4 7°; C2-C3-S5-C6 53°; C3-S5-C6-C7 168°; C6-C7-S8-C9 -117°	0.01
3	C1-C2-C3-F4 6°; C2-C3-S5-C6 -164°; C3-S5-C6-C7 -170°; C6-C7-S8-C9 -116°	0.23
4	C1-C2-C3-F4 -122°; C2-C3-S5-C6 -170°; C3-S5-C6-C7 -171°; C6-C7-S8-C9 -116°	0.93

## C=C[C@H](F)S/C=C\[S@](C)=O

conformer	shape	energy above the lowest (kcal/mol)
1	C1-C2-C3-F4 2°; C2-C3-S5-C6 53°; C3-S5-C6-C7 -172°; C6-C7-S8-C9 -108°	0.00
2	C1-C2-C3-F4 8°; C2-C3-S5-C6 -166°; C3-S5-C6-C7 -169°; C6-C7-S8-C9 -102°	0.75
3	C1-C2-C3-F4 141°; C2-C3-S5-C6 59°; C3-S5-C6-C7 -166°; C6-C7-S8-C9 -112°	1.00
4	C1-C2-C3-F4 -123°; C2-C3-S5-C6 -176°; C3-S5-C6-C7 -174°; C6-C7-S8-C9 -103°	1.26

## C=C[C@H](F)S/C=C/SC

conformer	shape	energy above the lowest (kcal/mol)
1	C1-C2-C3-F4 6°; C2-C3-S5-C6 -165°; C3-S5-C6-C7 -137°; C6-C7-S8-C9 -146°	0.00
2	C1-C2-C3-F4 10°; C2-C3-S5-C6 -167°; C3-S5-C6-C7 139°; C6-C7-S8-C9 148°	0.06
3	C1-C2-C3-F4 -122°; C2-C3-S5-C6 -176°; C3-S5-C6-C7 139°; C6-C7-S8-C9 148°	0.55
4	C1-C2-C3-F4 -119°; C2-C3-S5-C6 -172°; C3-S5-C6-C7 -81°; C6-C7-S8-C9 -177°	1.35
5	C1-C2-C3-F4 -120°; C2-C3-S5-C6 52°; C3-S5-C6-C7 81°; C6-C7-S8-C9 176°	1.39

## C=C[C@H](F)S/C=C\SC

conformer	shape	energy above the lowest (kcal/mol)
1	C1-C2-C3-F4 2°; C2-C3-S5-C6 55°; C3-S5-C6-C7 -164°; C6-C7-S8-C9 -171°	0.00
2	C1-C2-C3-F4 7°; C2-C3-S5-C6 -168°; C3-S5-C6-C7 158°; C6-C7-S8-C9 172°	0.15
3	C1-C2-C3-F4 -123°; C2-C3-S5-C6 -178°; C3-S5-C6-C7 146°; C6-C7-S8-C9 -171°	0.46
4	C1-C2-C3-F4 -122°; C2-C3-S5-C6 -177°; C3-S5-C6-C7 150°; C6-C7-S8-C9 -171°	0.46
5	C1-C2-C3-F4 -120°; C2-C3-S5-C6 -175°; C3-S5-C6-C7 151°; C6-C7-S8-C9 -162°	0.48

## C=C[C@H](F)S/C=C/c1cccs1

conformer	shape	energy above the lowest (kcal/mol)
1	C1-C2-C3-F4 9°; C2-C3-S5-C6 -167°; C3-S5-C6-C7 142°; C6-C7-C8-C9 175°	0.00
2	C1-C2-C3-F4 -121°; C2-C3-S5-C6 56°; C3-S5-C6-C7 -139°; C6-C7-C8-C9 -176°	0.61
3	C1-C2-C3-F4 3°; C2-C3-S5-C6 53°; C3-S5-C6-C7 -147°; C6-C7-C8-C9 16°	0.74
4	C1-C2-C3-F4 10°; C2-C3-S5-C6 -167°; C3-S5-C6-C7 143°; C6-C7-C8-C9 -16°	0.95
5	C1-C2-C3-F4 -123°; C2-C3-S5-C6 52°; C3-S5-C6-C7 82°; C6-C7-C8-C9 -180°	1.62